Computed conformers of COc1nc(C(=O)Nc2nnc[nH]2)nc(F)c1F (gas phase, atoms numbered as in the SMILES, hydrogens last, ±0.1 kcal/mol):

conformer	shape	ΔE (kcal/mol)
1	C1-O2-C3-N4 0°; N4-C5-C6-O7 0°; C5-C6-N8-C9 -180°; C6-N8-C9-N10 -180°; hydrogen bond N13-H···O7 2.08 Å	0.00
2	C1-O2-C3-N4 0°; N4-C5-C6-O7 -180°; C5-C6-N8-C9 -180°; C6-N8-C9-N10 180°; hydrogen bond N13-H···O7 2.08 Å	0.83
3	C1-O2-C3-N4 179°; N4-C5-C6-O7 180°; C5-C6-N8-C9 -180°; C6-N8-C9-N10 180°; hydrogen bond N13-H···O7 2.08 Å	5.75
4	C1-O2-C3-N4 179°; N4-C5-C6-O7 0°; C5-C6-N8-C9 179°; C6-N8-C9-N10 -179°; hydrogen bond N13-H···O7 2.07 Å	6.39